## Bonds broken and formed, calculated (isolated molecules, 298.15 K, bond dissociation enthalpies in kJ/mol, ±2 kJ/mol)

CCc1ccc(F)cc1 + Br (hydrogen bromide) → CCc1ccc(Br)cc1 + F (hydrogen fluoride); broken C-F in CCc1ccc(F)cc1 530, Br-H in Br (hydrogen bromide) 365; formed C-Br in CCc1ccc(Br)cc1 345, F-H in F (hydrogen fluoride) 570; ΔH 895 - 915 = -20 kJ/mol

CCc1ccc(N)cc1 + OO (hydrogen peroxide) → CCc1ccc(O)cc1 + NO (hydroxylamine); broken C-N in CCc1ccc(N)cc1 434, O-O in OO (hydrogen peroxide) 210; formed C-O in CCc1ccc(O)cc1 465, N-O in NO (hydroxylamine) 266; ΔH 644 - 731 = -87 kJ/mol